Computed acidities (gas phase, 298.15 K, from a machine-learned potential, ±0.02 eV)

**OCCc1cc[nH]n1**

ion formed: atom | deprotonation enthalpy (eV)
OCCc1cc[n-]n1: N | 14.987
[O-]CCc1cc[nH]n1: O | 16.280

**OCc1cc(O)[nH]n1**

[O-]c1cc(CO)n[nH]1: O | 14.472
OCc1cc(O)[n-]n1: N | 14.807
[O-]Cc1cc(O)[nH]n1: O | 16.249

**OCc1cc(S)n[nH]1**

OCc1cc(S)n[n-]1: N | 14.740
OCc1cc([S-])n[nH]1: S | 14.841
[O-]Cc1cc(S)n[nH]1: O | 15.436

**Oc1cc(Br)[nH]n1**

Oc1cc(Br)[n-]n1: N | 14.776
[O-]c1cc(Br)[nH]n1: O | 15.099